## Bonds broken and formed, computed (isolated molecules, 298.15 K, bond dissociation enthalpies in kJ/mol, from a machine-learned potential, ±2 kJ/mol)

CC(C)(C)CNCC=O + ammonia (N) → CC(C)(C)CN + NCC=O; broken C-N in CC(C)(C)CNCC=O 349.0, N-H in ammonia (N) 448.6; formed C-N in CC(C)(C)CN 360.2, N-H in NCC=O 421.6; ΔH 797.6 - 781.8 = 15.8 kJ/mol

NCCOC(=O)CCO + hydrogen sulfide (S) → O=C(S)CCO + ethanolamine (NCCO); broken C-O in NCCOC(=O)CCO 422.8, S-H in hydrogen sulfide (S) 380.5; formed C-S in O=C(S)CCO 314.1, O-H in ethanolamine (NCCO) 445.9; ΔH 803.3 - 760.0 = 43.3 kJ/mol

CNc1cccnc1F + hydrogen ([H][H]) → methylamine (CN) + 2-fluoropyridine (Fc1ccccn1); broken N-C in CNc1cccnc1F 432.0, H-H in hydrogen ([H][H]) 435.4; formed N-H in methylamine (CN) 416.3, C-H in 2-fluoropyridine (Fc1ccccn1) 481.1; ΔH 867.4 - 897.4 = -30.0 kJ/mol

CC#CCC(=O)CCO + bromine (BrBr) → CC#CCC(=O)CC(O)Br + hydrogen bromide (Br); broken C-H in CC#CCC(=O)CCO 397.0, Br-Br in bromine (BrBr) 192.5; formed C-Br in CC#CCC(=O)CC(O)Br 290.0, H-Br in hydrogen bromide (Br) 364.7; ΔH 589.5 - 654.7 = -65.2 kJ/mol

CSC1CCCNCC1 + hydrogen chloride (Cl) → CSC1CCNCC(Cl)C1 + hydrogen ([H][H]); broken C-H in CSC1CCCNCC1 401.0, Cl-H in hydrogen chloride (Cl) 431.1; formed C-Cl in CSC1CCNCC(Cl)C1 351.5, H-H in hydrogen ([H][H]) 435.4; ΔH 832.1 - 786.9 = 45.2 kJ/mol